Conformers of CC(=O)[C@@H](Cl)CCO, computed (gas phase, atoms numbered as in the SMILES, hydrogens last, ±0.4 kJ/mol):

conformer: shape | energy above the lowest (kJ/mol)
1: C1-C2-C4-Cl5 79°; C2-C4-C6-C7 79°; C4-C6-C7-O8 -49°; C6-C7-O8-H17 -52° | 0.0
2: C1-C2-C4-Cl5 68°; C2-C4-C6-C7 175°; C4-C6-C7-O8 -59°; C6-C7-O8-H17 175° | 1.2
3: C1-C2-C4-Cl5 -42°; C2-C4-C6-C7 63°; C4-C6-C7-O8 -74°; C6-C7-O8-H17 84°; hydrogen bond O8-H···O3 2.18 Å | 1.7
4: C1-C2-C4-Cl5 74°; C2-C4-C6-C7 70°; C4-C6-C7-O8 59°; C6-C7-O8-H17 72° | 3.3
5: C1-C2-C4-Cl5 -5°; C2-C4-C6-C7 -73°; C4-C6-C7-O8 56°; C6-C7-O8-H17 -176° | 3.9